Conformers, calculated (isolated molecules, atoms numbered as in the SMILES, hydrogens last, ±0.1 kcal/mol)

**COC(=O)CC(=O)Cc1ccc([N+](=O)[O-])cc1**

| conformer | shape | energy above the lowest (kcal/mol) |
| --- | --- | --- |
| 1 | C1-O2-C3-O4 -2°; O2-C3-C5-C6 -83°; C3-C5-C6-O7 134°; C5-C6-C8-C9 89°; C6-C8-C9-C10 54° | 0.00 |
| 2 | C1-O2-C3-O4 -1°; O2-C3-C5-C6 144°; C3-C5-C6-O7 -119°; C5-C6-C8-C9 55°; C6-C8-C9-C10 -100° | 0.29 |
| 3 | C1-O2-C3-O4 0°; O2-C3-C5-C6 173°; C3-C5-C6-O7 -122°; C5-C6-C8-C9 42°; C6-C8-C9-C10 -106° | 0.30 |
| 4 | C1-O2-C3-O4 0°; O2-C3-C5-C6 -165°; C3-C5-C6-O7 113°; C5-C6-C8-C9 -66°; C6-C8-C9-C10 111° | 0.80 |
| 5 | C1-O2-C3-O4 0°; O2-C3-C5-C6 -172°; C3-C5-C6-O7 111°; C5-C6-C8-C9 149°; C6-C8-C9-C10 88° | 1.04 |

**COC(=O)CC(=O)Cc1ccco1**

| conformer | shape | energy above the lowest (kcal/mol) |
| --- | --- | --- |
| 1 | C1-O2-C3-O4 0°; O2-C3-C5-C6 -160°; C3-C5-C6-O7 -129°; C5-C6-C8-C9 32°; C6-C8-C9-C10 -112° | 0.00 |
| 2 | C1-O2-C3-O4 1°; O2-C3-C5-C6 163°; C3-C5-C6-O7 125°; C5-C6-C8-C9 -44°; C6-C8-C9-C10 -95° | 0.73 |
| 3 | C1-O2-C3-O4 0°; O2-C3-C5-C6 -165°; C3-C5-C6-O7 -124°; C5-C6-C8-C9 44°; C6-C8-C9-C10 94° | 0.74 |

**COCC(=O)CB(O)O**

| conformer | shape | energy above the lowest (kcal/mol) |
| --- | --- | --- |
| 1 | C1-O2-C3-C4 177°; O2-C3-C4-O5 171°; C3-C4-C6-B7 78°; C4-C6-B7-O8 123°; C6-B7-O8-H17 179°; hydrogen bond O9-H···O2 1.84 Å | 0.00 |
| 2 | C1-O2-C3-C4 -180°; O2-C3-C4-O5 -173°; C3-C4-C6-B7 174°; C4-C6-B7-O8 5°; C6-B7-O8-H17 -1°; hydrogen bond O8-H···O5 1.88 Å | 0.12 |
| 3 | C1-O2-C3-C4 -71°; O2-C3-C4-O5 152°; C3-C4-C6-B7 140°; C4-C6-B7-O8 28°; C6-B7-O8-H17 -2°; hydrogen bond O8-H···O5 1.95 Å | 0.36 |

**COCC(=O)CC(C)C**

| conformer | shape | energy above the lowest (kcal/mol) |
| --- | --- | --- |
| 1 | C1-O2-C3-C4 180°; O2-C3-C4-O5 172°; C3-C4-C6-C7 -173°; C4-C6-C7-C8 -167° | 0.00 |
| 2 | C1-O2-C3-C4 -177°; O2-C3-C4-O5 -159°; C3-C4-C6-C7 67°; C4-C6-C7-C8 -175° | 0.26 |
| 3 | C1-O2-C3-C4 -72°; O2-C3-C4-O5 147°; C3-C4-C6-C7 164°; C4-C6-C7-C8 168° | 0.46 |
| 4 | C1-O2-C3-C4 -72°; O2-C3-C4-O5 -4°; C3-C4-C6-C7 159°; C4-C6-C7-C8 -68° | 0.81 |
| 5 | C1-O2-C3-C4 -77°; O2-C3-C4-O5 7°; C3-C4-C6-C7 -158°; C4-C6-C7-C8 -170° | 0.83 |